Computed effects of one substituent (gas phase, 298.15 K, ±0.6 kcal/mol):

Bond dissociation enthalpy:

substituent: molecule | product | bond dissociation enthalpy (kcal/mol)
tert-butyl: CC(C)(C)CC(O)CC=[N+]=[N-] | CC(C)(C)CC([O])CC=[N+]=[N-] + [H] | 105.3
H: CC(O)CC=[N+]=[N-] | CC([O])CC=[N+]=[N-] + [H] | 107.1
hydroxymethyl: [N-]=[N+]=CCC(O)CCO | [N-]=[N+]=CCC([O])CCO + [H] | 107.2
trifluoromethyl: [N-]=[N+]=CCC(O)CC(F)(F)F | [N-]=[N+]=CCC([O])CC(F)(F)F + [H] | 107.3
ethyl: CCCC(O)CC=[N+]=[N-] | CCCC([O])CC=[N+]=[N-] + [H] | 107.3
hydroxy: [N-]=[N+]=CCC(O)CO | [N-]=[N+]=CCC([O])CO + [H] | 107.5
fluoro: [N-]=[N+]=CCC(O)CF | [N-]=[N+]=CCC([O])CF + [H] | 107.6
carboxy: [N-]=[N+]=CCC(O)CC(=O)O | [N-]=[N+]=CCC([O])CC(=O)O + [H] | 108.5

Deprotonation enthalpy:

substituent: molecule | product | deprotonation enthalpy (kcal/mol)
cyano: N#CCNC(=O)c1cccc(C#N)c1 | N#C[CH-]NC(=O)c1cccc(C#N)c1 | 350.6
hydroxymethyl: N#CCNC(=O)c1cccc(CO)c1 | N#C[CH-]NC(=O)c1cccc(CO)c1 | 350.8
nitro: N#CCNC(=O)c1cccc([N+](=O)[O-])c1 | N#C[CH-]NC(=O)c1cccc([N+](=O)[O-])c1 | 351.0
methylsulfonyl: CS(=O)(=O)c1cccc(C(=O)NCC#N)c1 | CS(=O)(=O)c1cccc(C(=O)N[CH-]C#N)c1 | 352.3
formyl: N#CCNC(=O)c1cccc(C=O)c1 | N#C[CH-]NC(=O)c1cccc(C=O)c1 | 353.2
trifluoromethyl: N#CCNC(=O)c1cccc(C(F)(F)F)c1 | N#C[CH-]NC(=O)c1cccc(C(F)(F)F)c1 | 353.4
carbamoyl: N#CCNC(=O)c1cccc(C(N)=O)c1 | N#C[CH-]NC(=O)c1cccc(C(N)=O)c1 | 354.2
acetyl: CC(=O)c1cccc(C(=O)NCC#N)c1 | CC(=O)c1cccc(C(=O)N[CH-]C#N)c1 | 354.4
mercapto: N#CCNC(=O)c1cccc(S)c1 | N#C[CH-]NC(=O)c1cccc(S)c1 | 354.4
aminomethyl: N#CCNC(=O)c1cccc(CN)c1 | N#C[CH-]NC(=O)c1cccc(CN)c1 | 354.6
methylthio: CSc1cccc(C(=O)NCC#N)c1 | CSc1cccc(C(=O)N[CH-]C#N)c1 | 354.9
bromo: N#CCNC(=O)c1cccc(Br)c1 | N#C[CH-]NC(=O)c1cccc(Br)c1 | 354.9
chloro: N#CCNC(=O)c1cccc(Cl)c1 | N#C[CH-]NC(=O)c1cccc(Cl)c1 | 354.9
phenyl: N#CCNC(=O)c1cccc(-c2ccccc2)c1 | N#C[CH-]NC(=O)c1cccc(-c2ccccc2)c1 | 355.0
fluoro: N#CCNC(=O)c1cccc(F)c1 | N#C[CH-]NC(=O)c1cccc(F)c1 | 355.4
hydroxy: N#CCNC(=O)c1cccc(O)c1 | N#C[CH-]NC(=O)c1cccc(O)c1 | 355.6
methoxycarbonyl: COC(=O)c1cccc(C(=O)NCC#N)c1 | COC(=O)c1cccc(C(=O)N[CH-]C#N)c1 | 355.9
carboxy: N#CCNC(=O)c1cccc(C(=O)O)c1 | N#C[CH-]NC(=O)c1cccc(C(=O)O)c1 | 356.0
methoxy: COc1cccc(C(=O)NCC#N)c1 | COc1cccc(C(=O)N[CH-]C#N)c1 | 356.3
ethynyl: C#Cc1cccc(C(=O)NCC#N)c1 | C#Cc1cccc(C(=O)N[CH-]C#N)c1 | 356.3
acetamido: CC(=O)Nc1cccc(C(=O)NCC#N)c1 | CC(=O)Nc1cccc(C(=O)N[CH-]C#N)c1 | 356.8
tert-butyl: CC(C)(C)c1cccc(C(=O)NCC#N)c1 | CC(C)(C)c1cccc(C(=O)N[CH-]C#N)c1 | 356.9
acetoxy: CC(=O)Oc1cccc(C(=O)NCC#N)c1 | CC(=O)Oc1cccc(C(=O)N[CH-]C#N)c1 | 357.1
ethyl: CCc1cccc(C(=O)NCC#N)c1 | CCc1cccc(C(=O)N[CH-]C#N)c1 | 357.8
vinyl: C=Cc1cccc(C(=O)NCC#N)c1 | C=Cc1cccc(C(=O)N[CH-]C#N)c1 | 357.8
dimethylamino: CN(C)c1cccc(C(=O)NCC#N)c1 | CN(C)c1cccc(C(=O)N[CH-]C#N)c1 | 358.2
amino: N#CCNC(=O)c1cccc(N)c1 | N#C[CH-]NC(=O)c1cccc(N)c1 | 358.3
H: N#CCNC(=O)c1ccccc1 | N#C[CH-]NC(=O)c1ccccc1 | 358.6
isopropyl: CC(C)c1cccc(C(=O)NCC#N)c1 | CC(C)c1cccc(C(=O)N[CH-]C#N)c1 | 358.7
methyl: Cc1cccc(C(=O)NCC#N)c1 | Cc1cccc(C(=O)N[CH-]C#N)c1 | 358.9
cyclopropyl: N#CCNC(=O)c1cccc(C2CC2)c1 | N#C[CH-]NC(=O)c1cccc(C2CC2)c1 | 359.4

Hydration of the carbonyl group with O:

substituent: molecule | product | reaction enthalpy (kcal/mol)
cyano: COC(=O)CC(=O)c1cccc(C#N)c1 | COC(=O)CC(O)(O)c1cccc(C#N)c1 | -8.9
nitro: COC(=O)CC(=O)c1cccc([N+](=O)[O-])c1 | COC(=O)CC(O)(O)c1cccc([N+](=O)[O-])c1 | -8.6
trifluoromethyl: COC(=O)CC(=O)c1cccc(C(F)(F)F)c1 | COC(=O)CC(O)(O)c1cccc(C(F)(F)F)c1 | -8.4
bromo: COC(=O)CC(=O)c1cccc(Br)c1 | COC(=O)CC(O)(O)c1cccc(Br)c1 | -8.1
methylsulfonyl: COC(=O)CC(=O)c1cccc(S(C)(=O)=O)c1 | COC(=O)CC(O)(O)c1cccc(S(C)(=O)=O)c1 | -8.1
chloro: COC(=O)CC(=O)c1cccc(Cl)c1 | COC(=O)CC(O)(O)c1cccc(Cl)c1 | -8.0
acetoxy: COC(=O)CC(=O)c1cccc(OC(C)=O)c1 | COC(=O)CC(O)(O)c1cccc(OC(C)=O)c1 | -8.0
carboxy: COC(=O)CC(=O)c1cccc(C(=O)O)c1 | COC(=O)CC(O)(O)c1cccc(C(=O)O)c1 | -8.0
ethynyl: C#Cc1cccc(C(=O)CC(=O)OC)c1 | C#Cc1cccc(C(O)(O)CC(=O)OC)c1 | -8.0
fluoro: COC(=O)CC(=O)c1cccc(F)c1 | COC(=O)CC(O)(O)c1cccc(F)c1 | -7.9
mercapto: COC(=O)CC(=O)c1cccc(S)c1 | COC(=O)CC(O)(O)c1cccc(S)c1 | -7.7
methoxycarbonyl: COC(=O)CC(=O)c1cccc(C(=O)OC)c1 | COC(=O)CC(O)(O)c1cccc(C(=O)OC)c1 | -7.6
hydroxymethyl: COC(=O)CC(=O)c1cccc(CO)c1 | COC(=O)CC(O)(O)c1cccc(CO)c1 | -7.5
H: COC(=O)CC(=O)c1ccccc1 | COC(=O)CC(O)(O)c1ccccc1 | -7.4
hydroxy: COC(=O)CC(=O)c1cccc(O)c1 | COC(=O)CC(O)(O)c1cccc(O)c1 | -7.3
cyclopropyl: COC(=O)CC(=O)c1cccc(C2CC2)c1 | COC(=O)CC(O)(O)c1cccc(C2CC2)c1 | -7.3
methyl: COC(=O)CC(=O)c1cccc(C)c1 | COC(=O)CC(O)(O)c1cccc(C)c1 | -7.2
amino: COC(=O)CC(=O)c1cccc(N)c1 | COC(=O)CC(O)(O)c1cccc(N)c1 | -7.2
aminomethyl: COC(=O)CC(=O)c1cccc(CN)c1 | COC(=O)CC(O)(O)c1cccc(CN)c1 | -7.0
vinyl: C=Cc1cccc(C(=O)CC(=O)OC)c1 | C=Cc1cccc(C(O)(O)CC(=O)OC)c1 | -7.0
acetamido: COC(=O)CC(=O)c1cccc(NC(C)=O)c1 | COC(=O)CC(O)(O)c1cccc(NC(C)=O)c1 | -7.0
methylthio: COC(=O)CC(=O)c1cccc(SC)c1 | COC(=O)CC(O)(O)c1cccc(SC)c1 | -7.0
ethyl: CCc1cccc(C(=O)CC(=O)OC)c1 | CCc1cccc(C(O)(O)CC(=O)OC)c1 | -6.9
isopropyl: COC(=O)CC(=O)c1cccc(C(C)C)c1 | COC(=O)CC(O)(O)c1cccc(C(C)C)c1 | -6.8
carbamoyl: COC(=O)CC(=O)c1cccc(C(N)=O)c1 | COC(=O)CC(O)(O)c1cccc(C(N)=O)c1 | -6.8
dimethylamino: COC(=O)CC(=O)c1cccc(N(C)C)c1 | COC(=O)CC(O)(O)c1cccc(N(C)C)c1 | -6.8
tert-butyl: COC(=O)CC(=O)c1cccc(C(C)(C)C)c1 | COC(=O)CC(O)(O)c1cccc(C(C)(C)C)c1 | -6.6
methoxy: COC(=O)CC(=O)c1cccc(OC)c1 | COC(=O)CC(O)(O)c1cccc(OC)c1 | -6.6